Relaxed molecules, calculated positions (Å). Atoms in no particular order

atom x y z
C1 -2.07 -0.79 0.35
C2 4.15 3.14 -0.03
H3 -1.67 1.20 1.03
C4 0.07 0.35 0.10
C5 -1.56 -1.92 -0.28
C6 -3.60 -3.09 -0.09
H7 -3.09 -0.76 0.70
H8 1.59 -0.83 -0.88
C9 -0.23 -1.92 -0.72
O10 -2.25 -3.06 -0.51
H11 2.31 3.77 0.74
C12 0.87 1.55 0.33
H13 4.77 2.38 -0.49
C14 0.57 -0.80 -0.53
Cl15 4.99 4.61 0.30
H16 0.35 2.37 0.80
H17 -4.19 -2.31 -0.59
C18 2.86 2.96 0.28
H19 2.73 0.93 -0.46
H20 -3.98 -4.06 -0.37
C21 2.16 1.73 0.01
H22 -3.68 -2.96 0.99
H23 0.15 -2.80 -1.21
C24 -1.26 0.32 0.53

Bonds of each atom but hydrogen, with their lengths:
C1: C5 1.39, H7 1.08, C24 1.39
C2: H13 1.08, Cl15 1.72, C18 1.34
C4: C12 1.46, C14 1.40, C24 1.40
C5: C1 1.39, C9 1.40, O10 1.35
C6: O10 1.41, H17 1.10, H20 1.08, H22 1.09
C9: C5 1.40, C14 1.39, H23 1.08
O10: C5 1.35, C6 1.41
C12: C4 1.46, H16 1.08, C21 1.34
C14: C4 1.40, H8 1.08, C9 1.39
Cl15: C2 1.72
C18: C2 1.34, H11 1.08, C21 1.44
C21: C12 1.34, C18 1.44, H19 1.09
C24: C1 1.39, H3 1.09, C4 1.40

Double bonds: C2=C18, C12=C21
Aromatic bonds: C1:C5, C1:C24, C4:C14, C4:C24, C5:C9, C9:C14

SMILES: COc1ccc(/C=C/C=C/Cl)cc1

Atoms in the order of the SMILES: C6, O10, C5, C9, C14, C4, C12, C21, C18, C2, Cl15, C24, C1

atom x y z
C1 -0.84 -0.04 0.51
C2 -1.62 -0.97 1.37
H3 0.73 0.31 1.94
H4 0.98 0.90 -3.43
H5 0.58 2.22 -2.20
H6 -2.82 -2.70 1.53
H7 -0.96 -0.29 -0.54
C8 1.46 0.91 0.01
C9 0.98 1.24 -2.40
Cl10 3.15 0.90 0.63
H11 1.02 -1.02 0.82
C12 -2.29 -2.02 0.88
H13 1.12 1.94 0.10
H14 1.87 -0.50 -1.62
H15 -2.31 -2.22 -0.18
C16 0.63 0.00 0.90
C17 1.47 0.48 -1.42
Cl18 -1.55 1.62 0.69
H19 -1.61 -0.77 2.43

Bonds of each atom but hydrogen, with their lengths:
C1: C2 1.49, H7 1.09, C16 1.52, Cl18 1.81
C2: C1 1.49, C12 1.34, H19 1.08
C8: Cl10 1.80, H13 1.09, C16 1.52, C17 1.49
C9: H4 1.08, H5 1.08, C17 1.33
Cl10: C8 1.80
C12: C2 1.34, H6 1.08, H15 1.08
C16: C1 1.52, H3 1.09, C8 1.52, H11 1.09
C17: C8 1.49, C9 1.33, H14 1.08
Cl18: C1 1.81

Double bonds: C2=C12, C9=C17

SMILES: C=C[C@H](Cl)C[C@H](Cl)C=C

Atoms in the order of the SMILES: C9, C17, C8, Cl10, C16, C1, Cl18, C2, C12

atom x y z
H1 1.55 -0.99 -0.77
H2 -3.19 0.44 1.27
C3 -1.89 -1.08 0.44
C4 1.69 -0.71 0.28
H5 0.95 -1.39 2.18
C6 -2.99 -0.03 0.31
H7 -0.57 1.75 0.66
C8 1.39 0.78 0.42
H9 -0.38 0.75 -0.78
H10 0.40 -2.38 0.85
C11 -1.62 -1.69 -0.94
H12 -3.92 -0.49 -0.04
C13 3.27 2.69 -2.15
H14 -2.71 0.75 -0.40
H15 -1.28 -0.95 -1.66
C16 -0.14 0.82 0.29
C17 -0.63 -0.43 1.05
H18 2.70 -0.98 0.57
H19 -2.53 -2.14 -1.33
H20 2.64 4.68 -1.36
H21 3.89 2.89 -3.00
H22 1.66 1.10 1.44
C23 2.11 1.65 -0.54
C24 2.91 1.41 -1.62
C25 -2.38 -2.18 1.38
H26 -3.29 -2.65 0.99
H27 -0.87 -2.48 -0.89
C28 0.61 -1.35 1.15
H29 -1.64 -2.96 1.52
H30 -2.62 -1.77 2.36
O31 1.95 3.00 -0.38
H32 -0.92 -0.12 2.06
C33 2.66 3.61 -1.36
H34 3.21 0.44 -1.98

Bonds of each atom but hydrogen, with their lengths:
C3: C6 1.53, C11 1.53, C17 1.54, C25 1.53
C4: H1 1.10, C8 1.53, H18 1.08, C28 1.53
C6: H2 1.09, C3 1.53, H12 1.09, H14 1.09
C8: C4 1.53, C16 1.54, H22 1.10, C23 1.48
C11: C3 1.53, H15 1.09, H19 1.09, H27 1.09
C13: H21 1.07, C24 1.43, C33 1.36
C16: H7 1.09, C8 1.54, H9 1.10, C17 1.54
C17: C3 1.54, C16 1.54, C28 1.55, H32 1.10
C23: C8 1.48, C24 1.37, O31 1.37
C24: C13 1.43, C23 1.37, H34 1.08
C25: C3 1.53, H26 1.10, H29 1.08, H30 1.09
C28: C4 1.53, H5 1.09, H10 1.09, C17 1.55
O31: C23 1.37, C33 1.36
C33: C13 1.36, H20 1.07, O31 1.36

Aromatic bonds: C13:C24, C13:C33, C23:C24, C23:O31, O31:C33

SMILES: CC(C)(C)[C@H]1CC[C@@H](c2ccco2)C1

Atoms in the order of the SMILES: C25, C3, C11, C6, C17, C28, C4, C8, C23, C24, C13, C33, O31, C16

atom x y z
H1 1.02 0.08 1.74
C2 1.11 -1.57 0.05
C3 -1.54 0.80 0.06
C4 -1.70 1.72 1.24
H5 2.17 0.17 -2.17
H6 -2.07 2.72 1.04
H7 -1.85 1.18 -0.90
C8 -0.41 -0.14 0.04
C9 -2.66 0.58 1.06
H10 -0.84 -2.07 -0.97
S11 2.79 -1.57 -0.61
C12 -0.09 -1.28 -0.91
H13 0.20 -0.98 -1.92
H14 1.02 -2.53 0.57
H15 -2.55 -0.27 1.72
C16 0.64 -0.38 0.84
H17 3.88 0.20 -1.71
C18 2.86 0.07 -1.34
H19 -0.97 1.65 2.02
H20 2.66 0.84 -0.59
H21 -3.66 0.79 0.74

Bonds of each atom but hydrogen, with their lengths:
C2: S11 1.80, C12 1.56, H14 1.10, C16 1.50
C3: C4 1.50, H7 1.08, C8 1.47, C9 1.52
C4: C3 1.50, H6 1.08, C9 1.50, H19 1.07
C8: C3 1.47, C12 1.52, C16 1.34
C9: C3 1.52, C4 1.50, H15 1.08, H21 1.07
S11: C2 1.80, C18 1.80
C12: C2 1.56, C8 1.52, H10 1.09, H13 1.09
C16: H1 1.08, C2 1.50, C8 1.34
C18: H5 1.08, S11 1.80, H17 1.09, H20 1.09

Double bond: C8=C16

SMILES: CS[C@H]1C=C(C2CC2)C1

Atoms in the order of the SMILES: C18, S11, C2, C16, C8, C3, C4, C9, C12

atom x y z
H1 2.04 -1.64 0.48
H2 0.51 0.70 1.69
C3 -1.38 1.23 -2.06
H4 -0.61 -1.99 0.80
C5 1.79 -1.03 1.34
H6 0.44 -0.52 -2.25
N7 0.03 -0.78 -1.37
C8 0.93 -1.83 2.34
H9 -1.76 3.38 -2.38
H10 0.99 -1.41 3.35
H11 1.07 -2.90 2.40
H12 -1.20 -1.04 2.19
C13 0.55 -0.17 1.03
H14 -0.67 2.99 -0.95
H15 -1.82 -0.18 -0.45
C16 -1.14 2.66 -1.87
H17 1.00 1.06 -0.74
H18 2.68 -0.53 1.71
C19 -0.99 0.23 -1.02
H20 -2.18 0.93 -2.72
C21 0.34 0.28 -0.39
C22 -0.32 -1.31 1.60
O23 -0.30 1.88 -2.72

Bonds of each atom but hydrogen, with their lengths:
C3: C16 1.46, C19 1.49, H20 1.08, O23 1.42
C5: H1 1.08, C8 1.54, C13 1.54, H18 1.09
N7: H6 1.01, C19 1.48, C21 1.48
C8: C5 1.54, H10 1.10, H11 1.08, C22 1.54
C13: H2 1.09, C5 1.54, C21 1.50, C22 1.54
C16: C3 1.46, H9 1.08, H14 1.08, O23 1.43
C19: C3 1.49, N7 1.48, H15 1.09, C21 1.47
C21: N7 1.48, C13 1.50, H17 1.08, C19 1.47
C22: H4 1.09, C8 1.54, H12 1.09, C13 1.54
O23: C3 1.42, C16 1.43

SMILES: C1CC([C@H]2N[C@@H]2[C@H]2CO2)C1

Atoms in the order of the SMILES: C8, C5, C13, C21, N7, C19, C3, C16, O23, C22

atom x y z
H1 0.94 -1.76 -1.15
O2 -0.98 1.89 -0.82
C3 -0.85 1.20 0.40
H4 -1.81 1.26 0.90
C5 -0.02 -2.37 0.54
C6 0.17 2.41 -1.32
S7 -0.47 -0.61 2.66
H8 1.94 -2.09 0.09
C9 -0.36 -1.00 1.08
N10 1.10 -2.40 -0.38
F11 1.11 1.48 -1.50
H12 -0.91 -2.74 0.01
F13 0.69 3.33 -0.51
O14 -0.56 -0.15 0.07
H15 -0.05 1.61 1.02
H16 0.17 -3.03 1.38
F17 -0.12 2.96 -2.47

Bonds of each atom but hydrogen, with their lengths:
O2: C3 1.41, C6 1.36
C3: O2 1.41, H4 1.08, O14 1.42, H15 1.09
C5: C9 1.51, N10 1.45, H12 1.10, H16 1.09
C6: O2 1.36, F11 1.33, F13 1.33, F17 1.31
S7: C9 1.63
C9: C5 1.51, S7 1.63, O14 1.34
N10: H1 1.01, C5 1.45, H8 1.01
F11: C6 1.33
F13: C6 1.33
O14: C3 1.42, C9 1.34
F17: C6 1.31

Double bond: S7=C9

SMILES: NCC(=S)OCOC(F)(F)F

Atoms in the order of the SMILES: N10, C5, C9, S7, O14, C3, O2, C6, F17, F13, F11